**Calculated conformers (gas phase, atoms numbered as in the SMILES, hydrogens last, ±0.004 eV)**

ON[C@@H]1N[C@@H]2CC[C@H]2C[C@H]1O:

conformer  shape                                                                                                                                                                              energy above the lowest (eV)
1          H12-O1-N2-C3 -123°; O1-N2-C3-N4 -64°; C9-C10-O11-H25 171°; N2 on C3 equatorial; C6 on C5 equatorial; C7 on C8 equatorial; O11 on C10 equatorial                                    0.000
2          H12-O1-N2-C3 -36°; O1-N2-C3-N4 50°; C9-C10-O11-H25 176°; N2 on C3 equatorial; C6 on C5 equatorial; C7 on C8 equatorial; O11 on C10 equatorial; hydrogen bond O1-H···N4 2.10 Å      0.046
3          H12-O1-N2-C3 120°; O1-N2-C3-N4 177°; C9-C10-O11-H25 172°; N2 on C3 equatorial; C6 on C5 equatorial; C7 on C8 equatorial; O11 on C10 equatorial; hydrogen bond O11-H···O1 1.92 Å    0.094
4          H12-O1-N2-C3 39°; O1-N2-C3-N4 -58°; C9-C10-O11-H25 165°; N2 on C3 equatorial; C6 on C5 equatorial; C7 on C8 equatorial; O11 on C10 equatorial; hydrogen bond O1-H···N4 2.21 Å      0.108
5          H12-O1-N2-C3 -136°; O1-N2-C3-N4 -168°; C9-C10-O11-H25 165°; N2 on C3 equatorial; C6 on C5 equatorial; C7 on C8 equatorial; O11 on C10 equatorial; hydrogen bond O11-H···O1 1.95 Å  0.125

ON[C@@H]1N[C@H]2CC[C@@H]2C[C@@H]1O:

conformer  shape                                                                                                                                                                         energy above the lowest (eV)
1          H12-O1-N2-C3 -120°; O1-N2-C3-N4 -59°; C9-C10-O11-H25 -89°; N2 on C3 axial; C6 on C5 equatorial; C7 on C8 equatorial; O11 on C10 equatorial                                    0.000
2          H12-O1-N2-C3 130°; O1-N2-C3-N4 -71°; C9-C10-O11-H25 52°; N2 on C3 axial; C6 on C5 equatorial; C7 on C8 equatorial; O11 on C10 equatorial                                      0.004
3          H12-O1-N2-C3 90°; O1-N2-C3-N4 -78°; C9-C10-O11-H25 163°; N2 on C3 axial; C6 on C5 equatorial; C7 on C8 equatorial; O11 on C10 equatorial                                      0.102
4          H12-O1-N2-C3 117°; O1-N2-C3-N4 -156°; C9-C10-O11-H25 -138°; N2 on C3 axial; C6 on C5 equatorial; C7 on C8 equatorial; O11 on C10 equatorial; hydrogen bond O11-H···O1 1.98 Å  0.144

ON[C@@H]1NC[C@@H](CCc2cnc[nH]2)S1:

conformer  shape                                                                                                                       energy above the lowest (eV)
1          H15-O1-N2-C3 -133°; O1-N2-C3-N4 69°; C5-C6-C7-C8 174°; C6-C7-C8-C9 53°; C7-C8-C9-C10 101°                                   0.000
2          H15-O1-N2-C3 110°; O1-N2-C3-N4 -91°; C5-C6-C7-C8 175°; C6-C7-C8-C9 54°; C7-C8-C9-C10 97°                                    0.035
3          H15-O1-N2-C3 -110°; O1-N2-C3-N4 -174°; C5-C6-C7-C8 -177°; C6-C7-C8-C9 -173°; C7-C8-C9-C10 -101°                             0.056
4          H15-O1-N2-C3 103°; O1-N2-C3-N4 48°; C5-C6-C7-C8 -80°; C6-C7-C8-C9 59°; C7-C8-C9-C10 -116°; hydrogen bond N4-H···O1 2.21 Å   0.067
5          H15-O1-N2-C3 103°; O1-N2-C3-N4 48°; C5-C6-C7-C8 -64°; C6-C7-C8-C9 -175°; C7-C8-C9-C10 114°; hydrogen bond N4-H···O1 2.19 Å  0.095